# Tautomeric equilibria, calculated (gas phase, 298.15 K, machine-learned potential, ±0.4 kcal/mol)

tautomer A: tautomer B, ΔH (A to B) (kcal/mol), ΔG (A to B) (kcal/mol)
COc1c[nH]c(S)n1: COc1cnc(S)[nH]1, 3.0, 2.6
COc1c[nH]c(S)n1: COc1c[nH]c(=S)[nH]1, -3.5, -2.7
NCN1CCC(Br)CC1=O: NCN1CCC(Br)C=C1O, 19.0, 19.4